Conformers, calculated (gas phase, atoms numbered as in the SMILES, hydrogens last, ±0.1 kcal/mol)

C1CC[C@@H]2C[C@@H](NC3CC3)CC[C@H]2C1

conformer: shape | relative energy (kcal/mol)
- 1: C5-C6-N7-C8 -173°; C6-N7-C8-C9 85°; C5 on C4 equatorial; C12 on C13 equatorial; C3 on C4 equatorial; N7 on C6 axial; C14 on C13 equatorial | 0.00
- 2: C5-C6-N7-C8 -65°; C6-N7-C8-C9 -136°; C5 on C4 equatorial; C12 on C13 equatorial; C3 on C4 equatorial; N7 on C6 axial; C14 on C13 equatorial | 0.96
- 3: C5-C6-N7-C8 -67°; C6-N7-C8-C9 -136°; C5 on C4 equatorial; C12 on C13 equatorial; C3 on C4 equatorial; N7 on C6 axial; C14 on C13 equatorial | 0.98
- 4: C5-C6-N7-C8 -174°; C6-N7-C8-C9 -159°; C5 on C4 equatorial; C12 on C13 equatorial; C3 on C4 equatorial; N7 on C6 axial; C14 on C13 equatorial | 2.22
- 5: C5-C6-N7-C8 -68°; C6-N7-C8-C9 99° | 5.34

C1CC[C@@H]2C[C@H](NC3CC3)CC[C@@H]2C1

- 1: C5-C6-N7-C8 163°; C6-N7-C8-C9 -86°; C5 on C4 equatorial; C12 on C13 axial; C3 on C4 axial; N7 on C6 axial; C14 on C13 equatorial | 0.00
- 2: C5-C6-N7-C8 67°; C6-N7-C8-C9 -99° | 3.27
- 3: C5-C6-N7-C8 171°; C6-N7-C8-C9 167° | 3.31
- 4: C5-C6-N7-C8 75°; C6-N7-C8-C9 139° | 4.70
- 5: C5-C6-N7-C8 -72°; C6-N7-C8-C9 96° | 4.79

C1CC[C@@H]2C[C@H](NC3CC3)CC[C@H]2C1

- 1: C5-C6-N7-C8 168°; C6-N7-C8-C9 168°; C5 on C4 equatorial; C12 on C13 equatorial; C3 on C4 equatorial; N7 on C6 equatorial; C14 on C13 equatorial | 0.00
- 2: C5-C6-N7-C8 63°; C6-N7-C8-C9 84°; C5 on C4 equatorial; C12 on C13 equatorial; C3 on C4 equatorial; N7 on C6 equatorial; C14 on C13 equatorial | 0.23
- 3: C5-C6-N7-C8 -64°; C6-N7-C8-C9 96°; C5 on C4 equatorial; C12 on C13 equatorial; C3 on C4 equatorial; N7 on C6 equatorial; C14 on C13 equatorial | 1.56
- 4: C5-C6-N7-C8 173°; C6-N7-C8-C9 -136°; C5 on C4 equatorial; C12 on C13 equatorial; C3 on C4 equatorial; N7 on C6 equatorial; C14 on C13 equatorial | 1.58
- 5: C5-C6-N7-C8 62°; C6-N7-C8-C9 -86°; C5 on C4 equatorial; C12 on C13 equatorial; C3 on C4 equatorial; N7 on C6 equatorial; C14 on C13 equatorial | 2.65

C1CC[C@@H]2C[C@@H](NCC3CCC3)C[C@@H]2NC1

- 1: C5-C6-N7-C8 -174°; C6-N7-C8-C9 176°; N7-C8-C9-C10 68° | 0.00
- 2: C5-C6-N7-C8 -179°; C6-N7-C8-C9 58°; N7-C8-C9-C10 -80° | 0.09
- 3: C5-C6-N7-C8 180°; C6-N7-C8-C9 -177°; N7-C8-C9-C10 69° | 0.59
- 4: C5-C6-N7-C8 -80°; C6-N7-C8-C9 65°; N7-C8-C9-C10 65° | 0.66
- 5: C5-C6-N7-C8 -68°; C6-N7-C8-C9 -176°; N7-C8-C9-C10 -53° | 0.98

C1CC[C@@H]2C[C@@H](NCC3CCC3)C[C@H]2NC1

- 1: C5-C6-N7-C8 -180°; C6-N7-C8-C9 -179°; N7-C8-C9-C10 173° | 0.00
- 2: C5-C6-N7-C8 -175°; C6-N7-C8-C9 176°; N7-C8-C9-C10 71° | 0.12
- 3: C5-C6-N7-C8 -91°; C6-N7-C8-C9 75°; N7-C8-C9-C10 169° | 0.53
- 4: C5-C6-N7-C8 -67°; C6-N7-C8-C9 175°; N7-C8-C9-C10 -172° | 0.56
- 5: C5-C6-N7-C8 -67°; C6-N7-C8-C9 -63°; N7-C8-C9-C10 -176° | 1.18

C1CC[C@@H]2C[C@H](NCC3CCC3)C[C@@H]2NC1

- 1: C5-C6-N7-C8 -177°; C6-N7-C8-C9 -175°; N7-C8-C9-C10 174° | 0.00
- 2: C5-C6-N7-C8 -176°; C6-N7-C8-C9 -168°; N7-C8-C9-C10 58° | 0.33
- 3: C5-C6-N7-C8 68°; C6-N7-C8-C9 60°; N7-C8-C9-C10 -82° | 0.67
- 4: C5-C6-N7-C8 76°; C6-N7-C8-C9 -174°; N7-C8-C9-C10 -48° | 0.87
- 5: C5-C6-N7-C8 66°; C6-N7-C8-C9 60°; N7-C8-C9-C10 62° | 0.92